Calculated isomers (isolated molecules, 298.15 K, ±0.9 kJ/mol)

**C8H16O2**

| isomer | ΔH relative to the lowest isomer listed (kJ/mol) |
| --- | --- |
| CC[C@H]1CCC[C@H](CO)O1 | 10 |
| CC[C@H]1CCC[C@@H](CO)O1 | 0 |

**C14H21N3O**

| isomer | ΔH relative to the lowest isomer listed (kJ/mol) |
| --- | --- |
| c1cnnc(OC[C@H]2CC[C@H]3CCN[C@H]3CC2)c1 | 5 |
| c1cnnc(OC[C@H]2CC[C@@H]3CCN[C@H]3CC2)c1 | 5 |
| c1cnnc(OC[C@H]2CC[C@H]3CCN[C@@H]3CC2)c1 | 4 |
| c1cnnc(OC[C@H]2CC[C@@H]3CCN[C@@H]3CC2)c1 | 0 |

**C10H19NO**

| isomer | ΔH relative to the lowest isomer listed (kJ/mol) |
| --- | --- |
| CN(C)[C@H]1CCC[C@H](C2CC2)O1 | 19 |
| CN(C)[C@H]1CCC[C@@H](C2CC2)O1 | 0 |

**C9H14O2**

| isomer | ΔH relative to the lowest isomer listed (kJ/mol) |
| --- | --- |
| O=C[C@H]1CCC[C@H](C2CC2)O1 | 9 |
| O=C[C@H]1CCC[C@@H](C2CC2)O1 | 0 |

**C5H7BrO2**

| isomer | ΔH relative to the lowest isomer listed (kJ/mol) |
| --- | --- |
| C=C[C@H](Br)O/C=C/O | 16 |
| C=C[C@H](Br)O/C=C\O | 0 |

**C12H18N4O2S**

| isomer | ΔH relative to the lowest isomer listed (kJ/mol) |
| --- | --- |
| CCO[C@H]1C[C@H]1C(=O)Nc1cnc(N)nc1CSC | 10 |
| CCO[C@H]1C[C@@H]1C(=O)Nc1cnc(N)nc1CSC | 0 |

**C13H19N3S**

| isomer | ΔH relative to the lowest isomer listed (kJ/mol) |
| --- | --- |
| C(=N/[C@H]1CNCCCN1)/[C@@H]1CCc2cscc21 | 21 |
| C(=N/[C@H]1CNCCCN1)/[C@H]1CCc2cscc21 | 19 |
| C(=N\[C@H]1CNCCCN1)/[C@H]1CCc2cscc21 | 2 |
| C(=N\[C@H]1CNCCCN1)/[C@@H]1CCc2cscc21 | 0 |

**C11H11ClO**

| isomer | ΔH relative to the lowest isomer listed (kJ/mol) |
| --- | --- |
| C=C(/C=C\CCl)Oc1ccccc1 | 11 |
| C=C(/C=C/CCl)Oc1ccccc1 | 0 |